Computed bonds broken and formed (isolated molecules, 298.15 K, bond dissociation enthalpies in kcal/mol, ±0.4 kcal/mol):

[O-][N+]#CC(F)(F)F + CCl → CF + [O-][N+]#CC(F)(F)Cl: ΔH 14.1 kcal/mol
  broken: F-C in [O-][N+]#CC(F)(F)F 115.8, C-Cl in CCl 83.6
  formed: F-C in CF 110.3, C-Cl in [O-][N+]#CC(F)(F)Cl 75.0

[O-][N+]#CC(F)F + [H][H] → F + [O-][N+]#CCF: ΔH -15.9 kcal/mol
  broken: F-C in [O-][N+]#CC(F)F 103.9, H-H in [H][H] 104.1
  formed: F-H in F 136.3, C-H in [O-][N+]#CCF 87.6